Reaction thermochemistry (calculated, isolated molecules, 298.15 K, machine-learned potential, ±0.7 kcal/mol)

reaction: type | reaction enthalpy (kcal/mol)
CC(=O)CCCCCC(C)=O + O ⇌ CC(=O)CCCCCC(C)(O)O: hydration of the carbonyl group | -2.9
CC(=O)CCCCCC(C)=O + ClCl ⇌ CC(=O)CCCCCC(=O)CCl + Cl: chlorination of a saturated carbon | -24.5
CC(=O)CCCCCC(C)=O + ClCl ⇌ CC(=O)CCCCC(Cl)C(C)=O + Cl: chlorination of a saturated carbon | -28.5
CC(=O)CCCCCC(C)=O + C#N ⇌ CC(=O)CCCCCC(C)(O)C#N: addition of hydrogen cyanide to the carbonyl group | -9.2
COC=NOC(=O)CC(C)C + ClCl ⇌ COC=NOC(=O)C(Cl)C(C)C + Cl: chlorination of a saturated carbon | -26.3
COC=NOC(=O)CC(C)C + ClCl ⇌ COC=NOC(=O)CC(C)(C)Cl + Cl: chlorination of a saturated carbon | -32.1
COC=NOC(=O)CC(C)C + [H][H] ⇌ COCNOC(=O)CC(C)C: hydrogenation of the C=N bond | -14.9
COC=NOC(=O)CC(C)C + C ⇌ CCC + CCC(=O)ON=COC: exchange of groups with methane | 4.5